# Calculated electron affinities of radicals (isolated molecules, 298.15 K, machine-learned potential, ±0.6 kcal/mol)

{"radical": "[S]c1cccc(C=CCc2ccccc2)c1", "anion": "[S-]c1cccc(C=CCc2ccccc2)c1", "electron_affinity_kcal_per_mol": 56.7}